# Electron affinities of radicals (calculated, isolated molecules, 298.15 K, ±0.6 kcal/mol)

radical	anion	electron affinity (kcal/mol)
CCc1cccc(C(=O)N[CH]C(=O)OC)c1	CCc1cccc(C(=O)N[CH-]C(=O)OC)c1	40.6
CCc1cccc(C(=O)[N]CC(=O)OC)c1	CCc1cccc(C(=O)[N-]CC(=O)OC)c1	72.8